Effects of one substituent, computed (gas phase, 298.15 K, ±2 kJ/mol):

Bond dissociation enthalpy

| substituent | molecule | product | bond dissociation enthalpy (kJ/mol) |
| --- | --- | --- | --- |
| 2-hydroxyethyl | COCCC(=O)OC(C)CCCO | COC[CH]C(=O)OC(C)CCCO + [H] | 397.2 |
| propynyl | CC#CCC(C)OC(=O)CCOC | CC#CCC(C)OC(=O)[CH]COC + [H] | 398.0 |
| methoxycarbonyl | COCCC(=O)OC(C)CC(=O)OC | COC[CH]C(=O)OC(C)CC(=O)OC + [H] | 398.9 |
| H | COCCC(=O)OC(C)C | COC[CH]C(=O)OC(C)C + [H] | 399.3 |
| difluoromethyl | COCCC(=O)OC(C)CC(F)F | COC[CH]C(=O)OC(C)CC(F)F + [H] | 399.5 |
| chloromethyl | COCCC(=O)OC(C)CCCl | COC[CH]C(=O)OC(C)CCCl + [H] | 402.7 |
| phenyl | COCCC(=O)OC(C)Cc1ccccc1 | COC[CH]C(=O)OC(C)Cc1ccccc1 + [H] | 403.9 |
| methylsulfonyl | COCCC(=O)OC(C)CS(C)(=O)=O | COC[CH]C(=O)OC(C)CS(C)(=O)=O + [H] | 408.8 |

| substituent | molecule | product | bond dissociation enthalpy (kJ/mol) |
| --- | --- | --- | --- |
| H | benzyloxirane, c1ccc(CC2CO2)cc1 | [CH](c1ccccc1)C1CO1 + [H] | 366.0 |
| chloromethyl | ClCc1cccc(CC2CO2)c1 | ClCc1cccc([CH]C2CO2)c1 + [H] | 367.0 |
| phenyl | c1ccc(-c2cccc(CC3CO3)c2)cc1 | [CH](c1cccc(-c2ccccc2)c1)C1CO1 + [H] | 367.0 |
| methylsulfonyl | CS(=O)(=O)c1cccc(CC2CO2)c1 | CS(=O)(=O)c1cccc([CH]C2CO2)c1 + [H] | 367.5 |
| hydroxy | Oc1cccc(CC2CO2)c1 | Oc1cccc([CH]C2CO2)c1 + [H] | 368.0 |
| 4-pyridyl | c1cc(CC2CO2)cc(-c2ccncc2)c1 | [CH](c1cccc(-c2ccncc2)c1)C1CO1 + [H] | 368.3 |
| methylthio | CSc1cccc(CC2CO2)c1 | CSc1cccc([CH]C2CO2)c1 + [H] | 373.1 |

Deprotonation enthalpy

| substituent | molecule | product | deprotonation enthalpy (kJ/mol) |
| --- | --- | --- | --- |
| trifluoromethyl | NC(=O)C(N)C(=O)OCC(F)(F)F | NC(=O)[C-](N)C(=O)OCC(F)(F)F | 1413.8 |
| hydroxy | NC(=O)C(N)C(=O)OCO | NC(=O)[C-](N)C(=O)OCO | 1418.9 |
| benzyl | NC(=O)C(N)C(=O)OCCc1ccccc1 | NC(=O)[C-](N)C(=O)OCCc1ccccc1 | 1431.3 |
| acetyl | CC(=O)COC(=O)C(N)C(N)=O | CC(=O)COC(=O)[C-](N)C(N)=O | 1440.9 |
| vinyl | C=CCOC(=O)C(N)C(N)=O | C=CCOC(=O)[C-](N)C(N)=O | 1441.3 |
| acetamido | CC(=O)NCOC(=O)C(N)C(N)=O | CC(=O)NCOC(=O)[C-](N)C(N)=O | 1444.0 |
| amino | NCOC(=O)C(N)C(N)=O | NCOC(=O)[C-](N)C(N)=O | 1446.1 |
| hydroxymethyl | NC(=O)C(N)C(=O)OCCO | NC(=O)[C-](N)C(=O)OCCO | 1447.5 |
| ethyl | CCCOC(=O)C(N)C(N)=O | CCCOC(=O)[C-](N)C(N)=O | 1448.7 |
| aminomethyl | NCCOC(=O)C(N)C(N)=O | NCCOC(=O)[C-](N)C(N)=O | 1451.5 |
| methylthio | CSCOC(=O)C(N)C(N)=O | CSCOC(=O)[C-](N)C(N)=O | 1454.7 |
| dimethylamino | CN(C)COC(=O)C(N)C(N)=O | CN(C)COC(=O)[C-](N)C(N)=O | 1461.3 |